Relaxed molecules: computed positions (Å); atoms in no particular order

17
C7H7ClN2
C 1.358 -1.738 -1.006
H -1.984 -2.103 -1.444
C -1.054 -0.503 -0.351
H 0.144 3.471 1.932
H 2.286 -2.227 -1.265
H 2.288 -0.149 0.085
C -1.058 -1.664 -1.105
Cl 0.146 -3.725 -2.370
H 1.165 1.636 1.216
H -1.514 3.630 1.873
H -1.983 -0.018 -0.090
C 0.152 -2.274 -1.428
N -0.886 1.903 1.204
C 0.151 0.057 0.086
N -0.747 2.997 2.027
C 1.349 -0.572 -0.250
C 0.185 1.280 0.888

Bonds of each atom but hydrogen, with their lengths:
C1: H5 1.080, C12 1.386, C16 1.390
C3: C7 1.384, H11 1.080, C14 1.399
C7: H2 1.079, C3 1.384, C12 1.393
Cl8: C12 1.730
C12: C1 1.386, C7 1.393, Cl8 1.730
N13: N15 1.376, C17 1.279
C14: C3 1.399, C16 1.394, C17 1.463
N15: H4 1.014, H10 1.006, N13 1.376
C16: C1 1.390, H6 1.083, C14 1.394
C17: H9 1.093, N13 1.279, C14 1.463

Double bond: N13=C17
Aromatic bonds: C1:C12, C1:C16, C3:C7, C3:C14, C7:C12, C14:C16

SMILES: N/N=C/c1ccc(Cl)cc1

Atoms in the order of the SMILES: N15, N13, C17, C14, C16, C1, C12, Cl8, C7, C3


18
C5H8BNO3
O -1.581 2.263 -0.646
H 3.008 0.210 0.521
H -0.610 2.280 -0.671
O -3.396 0.879 -1.011
H -1.573 -1.140 -1.295
C -1.043 -0.190 -1.215
C 0.985 0.496 -0.001
B -2.040 1.032 -0.935
C 1.905 -1.198 1.629
O 1.072 1.571 -0.590
C 1.753 -2.295 2.104
H -0.550 -0.025 -2.178
N -0.006 -0.379 -0.196
H 0.029 -1.242 0.321
H 1.643 -3.258 2.538
H 2.023 0.894 1.794
C 2.047 0.122 1.026
H -3.668 -0.018 -1.196

Bonds of each atom but hydrogen, with their lengths:
O1: H3 0.971, B8 1.345
O4: B8 1.367, H18 0.955
C6: H5 1.091, B8 1.602, H12 1.094, N13 1.466
C7: O10 1.229, N13 1.336, C17 1.524
B8: O1 1.345, O4 1.367, C6 1.602
C9: C11 1.205, C17 1.458
O10: C7 1.229
C11: C9 1.205, H15 1.062
N13: C6 1.466, C7 1.336, H14 1.007
C17: H2 1.089, C7 1.524, C9 1.458, H16 1.089

Double bond: C7=O10
Triple bond: C9#C11

SMILES: C#CCC(=O)NCB(O)O

Atoms in the order of the SMILES: C11, C9, C17, C7, O10, N13, C6, B8, O4, O1


20
C10H8BrF
C 0.637 -0.953 -0.216
C -0.656 -0.572 0.155
H -2.490 0.198 -0.710
F 1.415 -3.384 2.332
H -2.247 -0.926 1.551
H 0.100 3.715 -2.401
C -0.983 1.560 -1.156
H 1.087 -0.530 -1.103
C 0.738 -2.469 1.620
C -1.239 -1.193 1.263
C 0.739 3.185 -1.711
C -0.547 -2.137 2.010
H -0.987 -2.615 2.873
H 2.339 -2.208 0.231
C -1.434 0.417 -0.605
H 1.057 1.622 -0.355
C 0.360 2.097 -1.032
H -1.688 2.163 -1.714
Br 2.453 3.933 -1.548
C 1.343 -1.901 0.515

Bonds of each atom but hydrogen, with their lengths:
C1: C2 1.398, H8 1.081, C20 1.390
C2: C1 1.398, C10 1.398, C15 1.470
F4: C9 1.343
C7: C15 1.347, C17 1.452, H18 1.083
C9: F4 1.343, C12 1.383, C20 1.382
C10: C2 1.398, H5 1.082, C12 1.389
C11: H6 1.080, C17 1.337, Br19 1.877
C12: C9 1.383, C10 1.389, H13 1.080
C15: C2 1.470, H3 1.084, C7 1.347
C17: C7 1.452, C11 1.337, H16 1.082
Br19: C11 1.877
C20: C1 1.390, C9 1.382, H14 1.080

Double bonds: C7=C15, C11=C17
Aromatic bonds: C1:C2, C1:C20, C2:C10, C9:C12, C9:C20, C10:C12

SMILES: Fc1ccc(/C=C\C=C\Br)cc1

Atoms in the order of the SMILES: F4, C9, C20, C1, C2, C15, C7, C17, C11, Br19, C10, C12


22
C8H11NO2
H 1.960 1.833 1.480
C -1.049 -0.736 -2.981
C -0.086 0.802 0.348
H 3.028 0.421 1.157
C -0.258 -0.341 -1.906
H -0.075 1.899 0.372
O 1.240 0.316 0.291
H -0.580 0.458 1.261
H -0.603 -1.262 -3.815
H 1.178 -1.691 1.921
C -2.226 0.574 -0.930
O 1.574 0.233 2.599
H -3.989 0.317 -2.125
C 1.752 -1.170 2.687
H -2.746 1.089 -0.133
C 2.010 0.747 1.379
C -0.856 0.332 -0.851
H 0.799 -0.555 -1.892
N -2.360 -0.510 -3.070
H 2.808 -1.430 2.581
C -2.924 0.140 -2.047
H 1.404 -1.469 3.671

Bonds of each atom but hydrogen, with their lengths:
C2: C5 1.392, H9 1.082, N19 1.333
C3: H6 1.097, O7 1.413, H8 1.094, C17 1.500
C5: C2 1.392, C17 1.387, H18 1.079
O7: C3 1.413, C16 1.401
C11: H15 1.082, C17 1.393, C21 1.387
O12: C14 1.417, C16 1.394
C14: H10 1.090, O12 1.417, H20 1.093, H22 1.086
C16: H1 1.092, H4 1.092, O7 1.401, O12 1.394
C17: C3 1.500, C5 1.387, C11 1.393
N19: C2 1.333, C21 1.337
C21: C11 1.387, H13 1.082, N19 1.337

Aromatic bonds: C2:C5, C2:N19, C5:C17, C11:C17, C11:C21, N19:C21

SMILES: COCOCc1ccncc1

Atoms in the order of the SMILES: C14, O12, C16, O7, C3, C17, C5, C2, N19, C21, C11